# Calculated acidities of COCC1CCC(C(C)C)C1=O (gas phase, 298.15 K, machine-learned potential, ±0.5 kcal/mol)

ion formed,atom,deprotonation enthalpy (kcal/mol)
COC[C-]1CCC(C(C)C)C1=O,C,357.4
COCC1CC[C-](C(C)C)C1=O,C,361.4